# Reaction enthalpies from bond strengths (calculated, isolated molecules, 298.15 K, bond dissociation enthalpies in kJ/mol, ±2 kJ/mol)

CSc1ncccc1C + ClCl (chlorine) → CSc1ncccc1Cl + CCl (chloromethane); broken C-C in CSc1ncccc1C 441.0, Cl-Cl in ClCl (chlorine) 242.0; formed C-Cl in CSc1ncccc1Cl 405.1, C-Cl in CCl (chloromethane) 349.7; ΔH 683.0 - 754.8 = -71.8 kJ/mol